Tautomers (calculated, isolated molecules, 298.15 K, from a machine-learned potential, ±0.02 eV):

tautomer A	tautomer B	ΔH (A to B) (eV)	ΔG (A to B) (eV)
C=C(O)OCCCC1CC1	CC(=O)OCCCC1CC1	-1.116	-1.126
C=C(O)OC(=O)C(O)OCCO	CC(=O)OC(O)C(=O)OCCO	-1.349	-1.335
CC(=O)OC(O)=C(O)OCCO	CC(=O)OC(O)C(=O)OCCO	-1.357	-1.335
C=C(O)OC(O)=C(O)OCCO	CC(=O)OC(O)C(=O)OCCO	-2.454	-2.432
C=C(O)OC(O)C(=O)OCCO	CC(=O)OC(O)C(=O)OCCO	-1.193	-1.201
N=C(O)N1CCNCC1	NC(=O)N1CCNCC1	-0.629	-0.639
CC(CS(C)(=O)=O)=C(O)O	CC(CS(C)(=O)=O)C(=O)O	-0.752	-0.762
C=C(O)C=CC(C(=O)OC)C1CC1	COC(=O)C(=CCC(C)=O)C1CC1	-0.471	-0.471
COC(=O)C(C=CC(C)=O)C1CC1	COC(=O)C(=CCC(C)=O)C1CC1	-0.038	-0.026
C=C(O)C=CC(=C(O)OC)C1CC1	COC(=O)C(=CCC(C)=O)C1CC1	-1.408	-1.406
C=C(O)CC=C(C(=O)OC)C1CC1	COC(=O)C(=CCC(C)=O)C1CC1	-0.391	-0.435
[N-]=[N+]=NC(O)=C1CC(CN)CO1	[N-]=[N+]=NC(=O)C1CC(CN)CO1	-0.691	-0.636
CC(C)CNC(O)C(=N)Cl	CC(C)CNC(=O)C(N)Cl	-1.010	-1.024
CC(C)CN=C(O)C(N)Cl	CC(C)CNC(=O)C(N)Cl	-0.677	-0.678
CC(C)CNC(O)=C(N)Cl	CC(C)CNC(=O)C(N)Cl	-0.997	-1.012
COC(=O)C=C=[N+]([O-])O	COC(=O)C=C[N+](=O)[O-]	-1.618	-1.591
N=C(O)c1ccc(CO)cn1	NC(=O)c1ccc(CO)cn1	-0.502	-0.529
C=Cc1nccc(OC(=C)O)n1	C=Cc1nccc(OC(C)=O)n1	-0.862	-0.907
CC(O)=NCS(=O)(=O)NC=C(O)O	CC(=O)NCS(=O)(=O)NCC(=O)O	-1.457	-1.461
CC(O)=NCS(=O)(=O)NCC(=O)O	CC(=O)NCS(=O)(=O)NCC(=O)O	-0.667	-0.671
CC(=O)NCS(=O)(=O)NC=C(O)O	CC(=O)NCS(=O)(=O)NCC(=O)O	-0.945	-0.945
C=C(O)NCS(=O)(=O)NC=C(O)O	CC(=O)NCS(=O)(=O)NCC(=O)O	-2.077	-2.084